# Conformers, computed (gas phase, atoms numbered as in the SMILES, hydrogens last, from a machine-learned potential, ±0.4 kJ/mol)

## CC1(Oc2cccc3c2C[C@@H](F)SC3)CCCC1

| conformer | shape | energy above the lowest (kJ/mol) |
| --- | --- | --- |
| 1 | C1-C2-O3-C4 -84°; C2-O3-C4-C5 28° | 0.00 |
| 2 | C1-C2-O3-C4 70°; C2-O3-C4-C5 -5° | 0.96 |
| 3 | C1-C2-O3-C4 45°; C2-O3-C4-C5 58° | 1.51 |
| 4 | C1-C2-O3-C4 34°; C2-O3-C4-C5 58° | 2.33 |
| 5 | C1-C2-O3-C4 61°; C2-O3-C4-C5 13° | 4.82 |

## C[C@@]1(Oc2cccc3c2CCS3)[C@@H]2CCSC[C@@H]21

| conformer | shape | energy above the lowest (kJ/mol) |
| --- | --- | --- |
| 1 | C1-C2-O3-C4 78°; C2-O3-C4-C5 -1° | 0.00 |
| 2 | C1-C2-O3-C4 76°; C2-O3-C4-C5 3° | 0.10 |
| 3 | C1-C2-O3-C4 -70°; C2-O3-C4-C5 -9° | 1.13 |
| 4 | C1-C2-O3-C4 75°; C2-O3-C4-C5 7° | 2.73 |
| 5 | C1-C2-O3-C4 -72°; C2-O3-C4-C5 -12° | 2.86 |

## C[C@@]1(Oc2nnnc(NN)c2C(F)F)CCCO1

| conformer | shape | energy above the lowest (kJ/mol) |
| --- | --- | --- |
| 1 | C1-C2-O3-C4 68°; C2-O3-C4-N5 2°; N7-C8-N9-N10 -6°; C8-N9-N10-H23 -44°; C8-C11-C12-F13 -49° | 0.00 |
| 2 | C1-C2-O3-C4 68°; C2-O3-C4-N5 2°; N7-C8-N9-N10 4°; C8-N9-N10-H23 51°; C8-C11-C12-F13 -60° | 0.44 |
| 3 | C1-C2-O3-C4 -169°; C2-O3-C4-N5 -13°; N7-C8-N9-N10 -4°; C8-N9-N10-H23 63°; C8-C11-C12-F13 59° | 2.70 |
| 4 | C1-C2-O3-C4 -75°; C2-O3-C4-N5 24°; N7-C8-N9-N10 6°; C8-N9-N10-H23 43°; C8-C11-C12-F13 -73° | 4.74 |

## C[C@@]1([P@@](CF)CC(F)(F)F)CC[C@@H](N)N(CCO)C1

| conformer | shape | energy above the lowest (kJ/mol) |
| --- | --- | --- |
| 1 | C1-C2-P3-C4 180°; C2-P3-C4-F5 -87°; C2-P3-C6-C7 161°; P3-C6-C7-F8 -63°; C12-C13-N14-H32 -61°; C1 on C2 axial; P3 on C2 equatorial; N14 on C13 equatorial; C16 on N15 equatorial; hydrogen bond O18-H···N14 1.87 Å | 0.00 |
| 2 | C1-C2-P3-C4 -160°; C2-P3-C4-F5 -69°; C2-P3-C6-C7 119°; P3-C6-C7-F8 -59°; C12-C13-N14-H32 48°; C1 on C2 axial; P3 on C2 equatorial; N14 on C13 equatorial; C16 on N15 equatorial; hydrogen bond O18-H···N15 2.18 Å | 2.03 |
| 3 | C1-C2-P3-C4 178°; C2-P3-C4-F5 58°; C2-P3-C6-C7 161°; P3-C6-C7-F8 177°; C12-C13-N14-H32 78°; C1 on C2 axial; P3 on C2 equatorial; N14 on C13 equatorial; C16 on N15 equatorial | 2.34 |
| 4 | C1-C2-P3-C4 -170°; C2-P3-C4-F5 65°; C2-P3-C6-C7 124°; P3-C6-C7-F8 -180°; C12-C13-N14-H32 51°; C1 on C2 axial; P3 on C2 equatorial; N14 on C13 equatorial; C16 on N15 equatorial | 3.57 |
| 5 | C1-C2-P3-C4 -68°; C2-P3-C4-F5 170°; C2-P3-C6-C7 85°; P3-C6-C7-F8 -70°; C12-C13-N14-H32 -62°; C1 on C2 axial; P3 on C2 equatorial; N14 on C13 equatorial; C16 on N15 equatorial; hydrogen bond O18-H···N14 1.88 Å | 4.71 |

## C[C@@]1([P@@](CF)CC(F)(F)F)CC[C@H](N)N(CCO)C1

| conformer | shape | energy above the lowest (kJ/mol) |
| --- | --- | --- |
| 1 | C1-C2-P3-C4 79°; C2-P3-C4-F5 -74°; C2-P3-C6-C7 129°; P3-C6-C7-F8 61°; C12-C13-N14-H32 55°; C1 on C2 axial; P3 on C2 equatorial; N14 on C13 axial; C16 on N15 equatorial; hydrogen bond O18-H···N15 2.21 Å | 0.00 |
| 2 | C1-C2-P3-C4 162°; C2-P3-C4-F5 51°; C2-P3-C6-C7 87°; P3-C6-C7-F8 173°; C12-C13-N14-H32 -44°; C1 on C2 axial; P3 on C2 equatorial; N14 on C13 axial; C16 on N15 equatorial; hydrogen bond O18-H···N15 2.17 Å | 2.05 |
| 3 | C1-C2-P3-C4 178°; C2-P3-C4-F5 -92°; C2-P3-C6-C7 163°; P3-C6-C7-F8 59°; C12-C13-N14-H32 41°; C1 on C2 axial; P3 on C2 equatorial; N14 on C13 axial; C16 on N15 equatorial; hydrogen bond O18-H···N15 2.18 Å | 2.37 |
| 4 | C1-C2-P3-C4 -38°; C2-P3-C4-F5 -69°; C2-P3-C6-C7 119°; P3-C6-C7-F8 -179°; C12-C13-N14-H32 43°; C1 on C2 axial; P3 on C2 equatorial; N14 on C13 axial; C16 on N15 equatorial; hydrogen bond O18-H···N15 2.16 Å | 6.60 |
| 5 | C1-C2-P3-C4 79°; C2-P3-C4-F5 179°; C2-P3-C6-C7 115°; P3-C6-C7-F8 63°; C12-C13-N14-H32 -30°; C1 on C2 axial; P3 on C2 equatorial; N14 on C13 axial; C16 on N15 equatorial; hydrogen bond O18-H···N15 2.16 Å | 10.99 |

## C[C@@]1([P@](CF)CC(F)(F)F)CC[C@H](N)N(CCO)C1

| conformer | shape | energy above the lowest (kJ/mol) |
| --- | --- | --- |
| 1 | C1-C2-P3-C4 -175°; C2-P3-C4-F5 -53°; C2-P3-C6-C7 -165°; P3-C6-C7-F8 -178°; C12-C13-N14-H32 -31°; C1 on C2 axial; P3 on C2 equatorial; N14 on C13 axial; C16 on N15 equatorial; hydrogen bond O18-H···N15 2.16 Å | 0.00 |
| 2 | C1-C2-P3-C4 -179°; C2-P3-C4-F5 92°; C2-P3-C6-C7 -162°; P3-C6-C7-F8 -177°; C12-C13-N14-H32 61°; C1 on C2 axial; P3 on C2 equatorial; N14 on C13 axial; C16 on N15 axial; hydrogen bond O18-H···N15 2.24 Å | 15.68 |
| 3 | C1-C2-P3-C4 48°; C2-P3-C4-F5 -66°; C2-P3-C6-C7 -115°; P3-C6-C7-F8 59°; C12-C13-N14-H32 58°; hydrogen bond O18-H···N14 1.88 Å | 19.25 |
| 4 | C1-C2-P3-C4 45°; C2-P3-C4-F5 -63°; C2-P3-C6-C7 -164°; P3-C6-C7-F8 -176°; C12-C13-N14-H32 74° | 26.41 |
| 5 | C1-C2-P3-C4 -56°; C2-P3-C4-F5 89°; C2-P3-C6-C7 -80°; P3-C6-C7-F8 77°; C12-C13-N14-H32 -177°; C1 on C2 axial; P3 on C2 equatorial; N14 on C13 axial; C16 on N15 equatorial; hydrogen bond N14-H···O18 2.05 Å | 26.70 |